# Acidities, computed (isolated molecules, 298.15 K, ±2 kJ/mol)

## O=C1CCC1Br

ion formed: atom; deprotonation enthalpy (kJ/mol)
- O=C1CC[C-]1Br: C; 1473.5
- O=C1[CH-]CC1Br: C; 1474.7

## Cc1ccc(CC(=O)CCCO)cc1

- Cc1ccc([CH-]C(=O)CCCO)cc1: C; 1430.1
- Cc1ccc(CC(=O)[CH-]CCO)cc1: C; 1471.4

## CS(=O)(=O)CCCCF

- [CH2-]S(=O)(=O)CCCCF: C; 1520.3
- CS(=O)(=O)[CH-]CCCF: C; 1530.6